Geometry (calculated, isolated molecules, Å, at the energy minimum)

23
C11H11N
H -3.270 -1.368 1.106
H 0.488 -3.418 1.131
C 0.584 -1.277 1.037
H -2.087 0.794 1.008
C 0.590 1.239 0.895
H 1.563 1.161 1.383
C 1.120 0.763 -1.640
C -1.469 -2.536 1.117
N 2.916 1.447 -3.384
C -0.191 1.520 -1.613
C -1.522 -0.130 1.025
H 1.357 2.663 -0.583
C -0.079 -2.498 1.097
H -0.320 2.305 -2.342
C -0.128 -0.078 0.996
H 1.075 -0.291 -1.409
H 1.666 -1.253 1.029
C -2.190 -1.348 1.083
C 0.808 1.733 -0.524
C 2.116 1.131 -2.610
H -1.986 -3.484 1.165
H -1.065 0.925 -1.398
H 0.024 2.002 1.432
SMILES: N#C[C@@H]1C[C@H]1Cc1ccccc1

10
C4H4FN
C 0.478 -0.165 -0.472
C 0.290 0.601 0.833
H -0.892 1.562 -0.803
H 0.052 -0.000 1.696
H 1.191 0.213 -1.187
C -0.748 0.668 -0.217
C 0.354 -1.597 -0.443
H 0.920 1.459 1.003
N 0.264 -2.750 -0.424
F -1.910 0.009 0.012
SMILES: N#C[C@@H]1C[C@@H]1F

20
C10H8FN
C 0.209 -0.816 -1.277
H 1.680 -1.262 -2.799
C -1.461 -0.160 0.470
H 2.003 2.594 -1.001
C -0.089 0.040 2.611
H 0.041 2.092 0.445
H -0.285 -1.775 -1.355
C -1.366 -0.177 1.986
C 0.387 1.359 -0.271
H -2.558 -1.916 1.293
C -1.587 -1.454 1.207
C 1.484 1.650 -1.070
C 1.919 0.690 -1.966
H -0.748 -2.132 1.159
H -2.388 0.268 0.110
H -2.202 0.225 2.538
N 0.937 0.226 3.114
C 1.304 -0.541 -2.088
C -0.262 0.127 -0.365
F 2.980 0.963 -2.742
SMILES: N#C[C@@H]1C[C@@H]1c1ccc(F)cc1

20
C10H8FN
C 0.491 2.085 -0.712
H 1.746 1.399 -2.413
C 1.469 1.158 -1.399
C -0.725 -2.266 1.820
N -0.445 4.106 -2.044
H 2.255 0.759 -0.777
F -0.980 -3.202 2.746
H 1.255 -1.717 -0.843
C -1.163 -0.114 0.895
C -0.025 3.211 -1.442
H 0.771 -3.459 0.872
H 0.632 2.254 0.345
H -0.583 0.666 -1.995
C 0.241 -2.519 0.864
H -1.707 0.821 0.909
H -2.179 -0.924 2.624
C 0.073 0.693 -1.134
C -1.435 -1.079 1.857
C -0.194 -0.332 -0.084
C 0.502 -1.540 -0.088
SMILES: N#C[C@@H]1C[C@H]1c1ccc(F)cc1

13
C5H7N
H -0.821 1.893 0.680
C -0.709 1.174 -0.131
N 1.387 1.863 -1.543
H 0.764 -1.398 1.737
H -1.442 -0.519 1.016
C 0.455 1.571 -0.923
H -1.590 1.258 -0.768
H -0.370 -2.306 -0.333
H 0.497 -1.049 -1.331
C 0.064 -1.319 -0.379
H 1.611 -0.158 0.701
C -0.587 -0.231 0.421
C 0.740 -0.779 0.854
SMILES: cyanomethylcyclopropane (N#CCC1CC1)

16
C6H7NO2
C -1.275 0.489 0.843
H -0.158 -2.682 -0.104
C 1.538 0.307 -0.249
H 2.873 1.441 -0.882
O 1.729 0.624 0.901
C 0.026 -1.687 0.269
O 2.250 0.813 -1.270
C -1.585 1.749 0.164
C -0.883 -0.585 -0.144
H 0.460 -1.619 1.256
N -1.823 2.730 -0.399
H -0.469 0.670 1.552
H -1.651 -0.832 -0.862
H 0.600 -0.933 -1.757
H -2.155 0.172 1.402
C 0.521 -0.657 -0.719
SMILES: N#CC[C@@H]1C[C@@H]1C(=O)O